## Bond lengths and angles of CC(=O)[C@H]1[C@H](NO)CC[C@@]2(Cl)NC[C@@](O)(S(C)(=O)=O)[C@@H]12, computed (isolated molecules, atoms numbered as in the SMILES, hydrogens last)

{"bond": "C1-C2", "length_angstrom": 1.496}
{"bond": "C2=O3", "length_angstrom": 1.220}
{"bond": "C2-C4", "length_angstrom": 1.537}
{"bond": "C4-C5", "length_angstrom": 1.536}
{"bond": "C5-N6", "length_angstrom": 1.466}
{"bond": "N6-O7", "length_angstrom": 1.439}
{"bond": "C5-C8", "length_angstrom": 1.533}
{"bond": "C8-C9", "length_angstrom": 1.520}
{"bond": "C9-C10", "length_angstrom": 1.516}
{"bond": "C10-Cl11", "length_angstrom": 1.794}
{"bond": "C10-N12", "length_angstrom": 1.459}
{"bond": "N12-C13", "length_angstrom": 1.466}
{"bond": "C13-C14", "length_angstrom": 1.550}
{"bond": "C14-O15", "length_angstrom": 1.401}
{"bond": "C14-S16", "length_angstrom": 1.831}
{"bond": "S16-C17", "length_angstrom": 1.766}
{"bond": "S16=O18", "length_angstrom": 1.438}
{"bond": "S16=O19", "length_angstrom": 1.439}
{"bond": "C14-C20", "length_angstrom": 1.557}
{"bond": "C20-C4", "length_angstrom": 1.536}
{"bond": "C20-C10", "length_angstrom": 1.535}
{"bond": "C1-H21", "length_angstrom": 1.087}
{"bond": "C1-H22", "length_angstrom": 1.086}
{"bond": "C1-H23", "length_angstrom": 1.088}
{"bond": "C4-H24", "length_angstrom": 1.101}
{"bond": "C5-H25", "length_angstrom": 1.089}
{"bond": "N6-H26", "length_angstrom": 1.018}
{"bond": "O7-H27", "length_angstrom": 0.959}
{"bond": "C8-H28", "length_angstrom": 1.088}
{"bond": "C8-H29", "length_angstrom": 1.095}
{"bond": "C9-H30", "length_angstrom": 1.089}
{"bond": "C9-H31", "length_angstrom": 1.091}
{"bond": "N12-H32", "length_angstrom": 1.014}
{"bond": "C13-H33", "length_angstrom": 1.089}
{"bond": "C13-H34", "length_angstrom": 1.087}
{"bond": "O15-H35", "length_angstrom": 0.973}
{"bond": "C17-H36", "length_angstrom": 1.084}
{"bond": "C17-H37", "length_angstrom": 1.088}
{"bond": "C17-H38", "length_angstrom": 1.087}
{"bond": "C20-H39", "length_angstrom": 1.091}

{"angle": "C1-C2-O3", "value_degrees": 120.1}
{"angle": "C1-C2-C4", "value_degrees": 121.6}
{"angle": "O3-C2-C4", "value_degrees": 118.2}
{"angle": "C2-C4-C5", "value_degrees": 119.2}
{"angle": "C2-C4-C20", "value_degrees": 109.2}
{"angle": "C5-C4-C20", "value_degrees": 113.9}
{"angle": "C4-C5-N6", "value_degrees": 107.8}
{"angle": "C4-C5-C8", "value_degrees": 110.9}
{"angle": "N6-C5-C8", "value_degrees": 110.5}
{"angle": "C5-N6-O7", "value_degrees": 107.3}
{"angle": "C5-C8-C9", "value_degrees": 114.4}
{"angle": "C8-C9-C10", "value_degrees": 111.4}
{"angle": "C9-C10-Cl11", "value_degrees": 109.5}
{"angle": "C9-C10-N12", "value_degrees": 111.8}